Interaction energies, computed (gas phase, molecules kept rigid in the shapes that they have in contact, zero with the same shapes far apart, ±0.1 kcal/mol)

**Cl[C@@H]1CCN1 and bromomethane (CBr), C···Br**

| distance (Å) | energy (kcal/mol) |
| --- | --- |
| 3.42 | -1.7 |
| 3.62 | -3.5 |
| 3.82 | -3.9 |
| 4.02 | -3.6 |
| 4.22 | -3.2 |
| 4.52 | -2.4 |
| 4.82 | -1.7 |
| 5.32 | -1.0 |
| 5.82 | -0.6 |
| 6.82 | -0.2 |
| 7.82 | -0.1 |
| 9.82 | 0.0 |

**pyridine (c1ccncc1) and pyrrole (c1cc[nH]c1), N···H**

| distance (Å) | energy (kcal/mol) |
| --- | --- |
| 1.58 | -3.0 |
| 1.78 | -7.0 |
| 1.98 | -7.9 |
| 2.18 | -7.5 |
| 2.38 | -6.5 |
| 2.68 | -5.0 |
| 2.98 | -3.8 |
| 3.48 | -2.4 |
| 3.98 | -1.5 |
| 4.98 | -0.7 |
| 5.98 | -0.4 |
| 7.98 | -0.2 |

**C[C@@H]([SiH3])C#N and methane (C), C···C**

| distance (Å) | energy (kcal/mol) |
| --- | --- |
| 3.18 | -0.6 |
| 3.38 | -1.3 |
| 3.58 | -1.5 |
| 3.78 | -1.4 |
| 3.98 | -1.2 |
| 4.28 | -0.9 |
| 4.58 | -0.6 |
| 5.08 | -0.4 |
| 5.58 | -0.2 |
| 6.58 | -0.1 |
| 7.58 | 0.0 |
| 9.58 | 0.0 |

**O=C(S)CF and hydrogen fluoride (F), O···H**

| distance (Å) | energy (kcal/mol) |
| --- | --- |
| 1.31 | -0.8 |
| 1.51 | -7.6 |
| 1.71 | -9.0 |
| 1.91 | -8.3 |
| 2.11 | -7.0 |
| 2.41 | -5.0 |
| 2.71 | -3.5 |
| 3.21 | -1.9 |
| 3.71 | -1.0 |
| 4.71 | -0.3 |
| 5.71 | -0.1 |
| 7.71 | 0.0 |

**N#C/C=C/C#N and furan (c1ccoc1), C···C**

| distance (Å) | energy (kcal/mol) |
| --- | --- |
| 2.89 | -2.6 |
| 3.09 | -4.9 |
| 3.29 | -5.4 |
| 3.49 | -5.1 |
| 3.69 | -4.5 |
| 3.99 | -3.5 |
| 4.29 | -2.7 |
| 4.79 | -1.6 |
| 5.29 | -1.0 |
| 6.29 | -0.5 |
| 7.29 | -0.3 |
| 9.29 | -0.1 |

**acetamide (CC(N)=O) and naphthalene (c1ccc2ccccc2c1), C···C**

| distance (Å) | energy (kcal/mol) |
| --- | --- |
| 2.92 | -2.8 |
| 3.12 | -5.6 |
| 3.32 | -6.2 |
| 3.52 | -5.9 |
| 3.72 | -5.2 |
| 4.02 | -4.0 |
| 4.32 | -3.0 |
| 4.82 | -1.9 |
| 5.32 | -1.2 |
| 6.32 | -0.5 |
| 7.32 | -0.3 |
| 9.32 | -0.1 |